Proton affinities of COC(=O)c1ccncc1S(=O)(=O)Nc1ccncn1 (calculated, gas phase, 298.15 K, machine-learned potential, ±0.7 kcal/mol):

| ion formed | atom | proton affinity (kcal/mol) |
| --- | --- | --- |
| COC(=O)c1ccncc1S(=O)(=O)Nc1cc[nH+]cn1 | N | 224.4 |
| COC(=O)c1ccncc1S(=O)(=O)Nc1ccnc[nH+]1 | N | 223.1 |
| COC(=O)c1cc[nH+]cc1S(=O)(=O)Nc1ccncn1 | N | 216.0 |